Conformers of CC(=O)OCC(=O)N(C)CN (computed, gas phase, atoms numbered as in the SMILES, hydrogens last, from a machine-learned potential, ±0.4 kJ/mol)

{"conformer": "1", "shape": "C1-C2-O4-C5 -170°; C2-O4-C5-C6 72°; O4-C5-C6-O7 4°; C5-C6-N8-C9 13°; C6-N8-C10-N11 -71°", "relative_energy_kj_per_mol": 0.0}
{"conformer": "2", "shape": "C1-C2-O4-C5 -171°; C2-O4-C5-C6 72°; O4-C5-C6-O7 6°; C5-C6-N8-C9 5°; C6-N8-C10-N11 73°", "relative_energy_kj_per_mol": 2.4}
{"conformer": "3", "shape": "C1-C2-O4-C5 -174°; C2-O4-C5-C6 69°; O4-C5-C6-O7 29°; C5-C6-N8-C9 177°; C6-N8-C10-N11 81°; hydrogen bond N11-H···O3 2.29 Å", "relative_energy_kj_per_mol": 3.6}
{"conformer": "4", "shape": "C1-C2-O4-C5 -171°; C2-O4-C5-C6 75°; O4-C5-C6-O7 0°; C5-C6-N8-C9 19°; C6-N8-C10-N11 -81°", "relative_energy_kj_per_mol": 3.7}
{"conformer": "5", "shape": "C1-C2-O4-C5 -174°; C2-O4-C5-C6 69°; O4-C5-C6-O7 29°; C5-C6-N8-C9 176°; C6-N8-C10-N11 81°; hydrogen bond N11-H···O3 2.30 Å", "relative_energy_kj_per_mol": 3.7}